A distorted molecule, calculated positions (Å) and forces (eV/Å, ±0.009). Atoms in the order of the SMILES, hydrogens last

**C=C[C@@H]1CCN([N+](=O)[O-])C(=O)C1**

Energy above the relaxed shape: 0.42 eV

atom,x (Å),y (Å),z (Å),Fx (eV/Å),Fy (eV/Å),Fz (eV/Å)
C1,-0.59,2.23,0.93,-2.65,0.14,0.72
C2,0.60,1.76,0.64,1.46,1.12,-0.41
C3,1.10,0.38,0.88,0.88,0.24,-0.36
C4,1.59,-0.19,-0.45,-1.16,-1.50,-0.12
C5,0.42,-0.41,-1.43,0.28,-0.55,0.69
N6,-0.63,-1.23,-0.75,0.89,0.63,0.16
N7,-1.64,-1.65,-1.62,0.39,1.38,-1.53
O8,-1.69,-1.09,-2.74,0.13,-0.74,1.56
O9,-2.34,-2.52,-1.23,-0.83,-0.92,0.20
C10,-1.05,-0.92,0.62,-0.07,0.01,-2.08
O11,-2.20,-0.98,0.90,-0.77,-0.06,0.83
C12,0.06,-0.53,1.52,2.66,-2.32,-2.05
H13,-1.41,1.59,1.38,1.04,0.76,-0.54
H14,-0.89,3.27,0.72,0.37,-0.64,0.08
H15,1.33,2.49,0.21,-0.49,-0.78,0.28
H16,2.00,0.46,1.51,-0.51,-0.12,0.08
H17,2.28,0.42,-0.98,0.71,0.85,-0.10
H18,2.11,-1.16,-0.27,-0.33,0.33,-0.06
H19,0.01,0.54,-1.77,-0.14,0.17,0.11
H20,0.74,-0.96,-2.31,-0.02,-0.03,0.09
H21,-0.34,-0.13,2.36,-1.16,1.09,2.52
H22,0.60,-1.49,1.77,-0.67,0.92,-0.06

Bond to hydrogen, length, relaxed length, force on H away from its neighbour:
C1–H13 1.13 1.08 -1.40
C1–H14 1.10 1.07 -0.72
C2–H15 1.12 1.09 -0.94
C3–H16 1.10 1.09 -0.38
C4–H17 1.06 1.09 1.00
C4–H18 1.12 1.10 -0.45
C5–H19 1.09 1.09 0.17
C5–H20 1.09 1.09 -0.06
C12–H21 1.01 1.08 2.98
C12–H22 1.13 1.10 -1.12